Calculated bond dissociation enthalpy by substituent (isolated molecules, 298.15 K, ±3 kJ/mol)

| substituent | molecule | product | bond dissociation enthalpy (kJ/mol) |
| --- | --- | --- | --- |
| chloro | CS(=O)(=O)CC(=O)c1cccc(Cl)c1 | [CH2]S(C)(=O)=O + O=[C]c1cccc(Cl)c1 | 359.0 |
| bromo | CS(=O)(=O)CC(=O)c1cccc(Br)c1 | [CH2]S(C)(=O)=O + O=[C]c1cccc(Br)c1 | 359.0 |
| nitro | CS(=O)(=O)CC(=O)c1cccc([N+](=O)[O-])c1 | [CH2]S(C)(=O)=O + O=[C]c1cccc([N+](=O)[O-])c1 | 359.9 |
| isopropyl | CC(C)c1cccc(C(=O)CS(C)(=O)=O)c1 | CC(C)c1cccc([C]=O)c1 + [CH2]S(C)(=O)=O | 360.3 |
| acetoxy | CC(=O)Oc1cccc(C(=O)CS(C)(=O)=O)c1 | CC(=O)Oc1cccc([C]=O)c1 + [CH2]S(C)(=O)=O | 361.1 |